Computed geometry and vibrations of CC(C)(C)c1ccccc1C[C@]12COCC[C@@H]1CCS2, C18H26OS (gas phase, Å, at the energy minimum)

Vibrational wavenumbers, cm⁻¹: 38, 44, 62, 87, 97, 124, 149, 160, 175, 191, 203, 219, 264, 268, 303, 316, 331, 354, 367, 384, 388, 407, 418, 429, 458, 468, 503, 521, 528, 546, 566, 592, 621, 696, 703, 733, 754, 774, 810, 824, 839, 858, 872, 889, 918, 936, 946, 949, 963, 968, 974, 980, 993, 1001, 1013, 1042, 1052, 1058, 1082, 1086, 1107, 1115, 1138, 1141, 1156, 1172, 1186, 1204, 1217, 1222, 1226, 1230, 1240, 1263, 1281, 1286, 1296, 1303, 1311, 1326, 1330, 1352, 1366, 1377, 1383, 1400, 1402, 1412, 1416, 1434, 1471, 1479, 1488, 1492, 1497, 1497, 1500, 1504, 1509, 1511, 1512, 1517, 1526, 1532, 1618, 1649, 2981, 2985, 3004, 3030, 3031, 3036, 3042, 3043, 3054, 3074, 3088, 3097, 3098, 3099, 3107, 3108, 3115, 3128, 3130, 3147, 3167, 3180, 3192, 3194, 3205, 3232
Zero-point energy: 255.1 kcal/mol
Entropy at 298.15 K (vibrations below 60 cm^-1 counted as 60): 580.7 J/(mol K)
Rotational constants (GHz): 0.471, 0.253, 0.211

46
C18H26OS
C -1.805 -0.361 -1.831
C -1.228 -1.727 -1.434
C -2.205 -2.769 -1.993
C 0.108 -2.001 -2.143
C -1.067 -1.848 0.092
C -1.867 -2.773 0.776
C -1.764 -3.000 2.141
C -0.817 -2.305 2.874
C -0.017 -1.378 2.225
C -0.132 -1.107 0.857
C 0.800 -0.055 0.276
C 0.957 1.267 1.069
C -0.387 1.797 1.560
O -1.222 2.055 0.441
C -0.718 3.086 -0.392
C 0.662 2.759 -0.958
C 1.565 2.392 0.206
C 3.007 2.004 -0.057
C 3.593 1.665 1.321
S 2.203 1.139 2.403
H -1.230 0.480 -1.461
H -2.812 -0.253 -1.425
H -1.867 -0.294 -2.919
H -3.213 -2.638 -1.600
H -2.258 -2.648 -3.075
H -1.877 -3.788 -1.786
H 0.885 -1.282 -1.904
H -0.042 -1.981 -3.224
H 0.476 -2.991 -1.872
H -2.598 -3.347 0.231
H -2.413 -3.723 2.616
H -0.697 -2.477 3.935
H 0.732 -0.850 2.797
H 1.792 -0.498 0.163
H 0.464 0.206 -0.719
H -0.225 2.714 2.138
H -0.921 1.076 2.173
H -0.658 4.019 0.182
H -1.453 3.215 -1.184
H 0.595 1.953 -1.691
H 1.051 3.636 -1.479
H 1.594 3.269 0.867
H 3.058 1.140 -0.721
H 3.567 2.814 -0.524
H 4.051 2.540 1.776
H 4.332 0.870 1.275